Bond dissociation enthalpy by substituent, computed (isolated molecules, 298.15 K, ±0.5 kcal/mol):

substituent: molecule | product | bond dissociation enthalpy (kcal/mol)
- H: [SiH3]OCc1cccs1 | [SiH3]O[CH]c1cccs1 + [H] | 81.8
- benzyl: c1ccc(C[SiH2]OCc2cccs2)cc1 | [CH](O[SiH2]Cc1ccccc1)c1cccs1 + [H] | 82.4
- 2-oxopropyl: CC(=O)C[SiH2]OCc1cccs1 | CC(=O)C[SiH2]O[CH]c1cccs1 + [H] | 83.3
- isopropyl: CC(C)[SiH2]OCc1cccs1 | CC(C)[SiH2]O[CH]c1cccs1 + [H] | 83.6
- 4-methylphenyl: Cc1ccc([SiH2]OCc2cccs2)cc1 | Cc1ccc([SiH2]O[CH]c2cccs2)cc1 + [H] | 83.7
- cyclopropyl: c1csc(CO[SiH2]C2CC2)c1 | [CH](O[SiH2]C1CC1)c1cccs1 + [H] | 83.8